# Bond dissociation enthalpies, calculated (isolated molecules, 298.15 K, ±1.9 kJ/mol)

## CC(C)C1C=CNC=C1

{"bond": "C-H", "radicals_formed": "CC(C)C1[C]=CNC=C1 + [H]", "bond_dissociation_enthalpy_kj_per_mol": 470.4}
{"bond": "C-H", "radicals_formed": "CC(C)C1C=[C]NC=C1 + [H]", "bond_dissociation_enthalpy_kj_per_mol": 464.9}
{"bond": "C-H", "radicals_formed": "[CH2]C(C)C1C=CNC=C1 + [H]", "bond_dissociation_enthalpy_kj_per_mol": 424.1}
{"bond": "C-H", "radicals_formed": "C[C](C)C1C=CNC=C1 + [H]", "bond_dissociation_enthalpy_kj_per_mol": 404.9}
{"bond": "C-C", "radicals_formed": "[CH3] + C[CH]C1C=CNC=C1", "bond_dissociation_enthalpy_kj_per_mol": 370.3}
{"bond": "N-H", "radicals_formed": "CC(C)C1C=C[N]C=C1 + [H]", "bond_dissociation_enthalpy_kj_per_mol": 339.8}
{"bond": "C-H", "radicals_formed": "CC(C)[C]1C=CNC=C1 + [H]", "bond_dissociation_enthalpy_kj_per_mol": 305.0}
{"bond": "C-C", "radicals_formed": "C[CH]C + [CH]1C=CNC=C1", "bond_dissociation_enthalpy_kj_per_mol": 250.2}

## CC1C=CNC=C1

{"bond": "C-H", "radicals_formed": "CC1[C]=CNC=C1 + [H]", "bond_dissociation_enthalpy_kj_per_mol": 472.5}
{"bond": "C-H", "radicals_formed": "CC1C=[C]NC=C1 + [H]", "bond_dissociation_enthalpy_kj_per_mol": 466.2}
{"bond": "C-H", "radicals_formed": "[CH2]C1C=CNC=C1 + [H]", "bond_dissociation_enthalpy_kj_per_mol": 426.8}
{"bond": "N-H", "radicals_formed": "CC1C=C[N]C=C1 + [H]", "bond_dissociation_enthalpy_kj_per_mol": 338.9}
{"bond": "C-H", "radicals_formed": "C[C]1C=CNC=C1 + [H]", "bond_dissociation_enthalpy_kj_per_mol": 300.9}
{"bond": "C-C", "radicals_formed": "[CH3] + [CH]1C=CNC=C1", "bond_dissociation_enthalpy_kj_per_mol": 257.0}

## CCC1C=CNC=C1

{"bond": "C-H", "radicals_formed": "CCC1[C]=CNC=C1 + [H]", "bond_dissociation_enthalpy_kj_per_mol": 472.2}
{"bond": "C-H", "radicals_formed": "CCC1C=[C]NC=C1 + [H]", "bond_dissociation_enthalpy_kj_per_mol": 466.4}
{"bond": "C-H", "radicals_formed": "[CH2]CC1C=CNC=C1 + [H]", "bond_dissociation_enthalpy_kj_per_mol": 423.8}
{"bond": "C-H", "radicals_formed": "C[CH]C1C=CNC=C1 + [H]", "bond_dissociation_enthalpy_kj_per_mol": 413.9}
{"bond": "C-C", "radicals_formed": "[CH3] + [CH2]C1C=CNC=C1", "bond_dissociation_enthalpy_kj_per_mol": 377.8}
{"bond": "N-H", "radicals_formed": "CCC1C=C[N]C=C1 + [H]", "bond_dissociation_enthalpy_kj_per_mol": 339.4}
{"bond": "C-H", "radicals_formed": "CC[C]1C=CNC=C1 + [H]", "bond_dissociation_enthalpy_kj_per_mol": 302.1}
{"bond": "C-C", "radicals_formed": "[CH2]C + [CH]1C=CNC=C1", "bond_dissociation_enthalpy_kj_per_mol": 254.4}

## COC1C=CNC=C1

{"bond": "C-H", "radicals_formed": "COC1[C]=CNC=C1 + [H]", "bond_dissociation_enthalpy_kj_per_mol": 476.1}
{"bond": "C-H", "radicals_formed": "COC1C=[C]NC=C1 + [H]", "bond_dissociation_enthalpy_kj_per_mol": 468.6}
{"bond": "C-H", "radicals_formed": "[CH2]OC1C=CNC=C1 + [H]", "bond_dissociation_enthalpy_kj_per_mol": 400.5}
{"bond": "N-H", "radicals_formed": "COC1C=C[N]C=C1 + [H]", "bond_dissociation_enthalpy_kj_per_mol": 361.4}
{"bond": "C-O", "radicals_formed": "[CH3] + [O]C1C=CNC=C1", "bond_dissociation_enthalpy_kj_per_mol": 354.2}
{"bond": "C-H", "radicals_formed": "CO[C]1C=CNC=C1 + [H]", "bond_dissociation_enthalpy_kj_per_mol": 325.0}
{"bond": "C-O", "radicals_formed": "C[O] + [CH]1C=CNC=C1", "bond_dissociation_enthalpy_kj_per_mol": 257.7}

## COCC1C=CNC=C1

{"bond": "C-H", "radicals_formed": "COCC1[C]=CNC=C1 + [H]", "bond_dissociation_enthalpy_kj_per_mol": 473.3}
{"bond": "C-H", "radicals_formed": "COCC1C=[C]NC=C1 + [H]", "bond_dissociation_enthalpy_kj_per_mol": 468.9}
{"bond": "C-H", "radicals_formed": "[CH2]OCC1C=CNC=C1 + [H]", "bond_dissociation_enthalpy_kj_per_mol": 402.2}
{"bond": "C-H", "radicals_formed": "CO[CH]C1C=CNC=C1 + [H]", "bond_dissociation_enthalpy_kj_per_mol": 398.8}
{"bond": "C-O", "radicals_formed": "C[O] + [CH2]C1C=CNC=C1", "bond_dissociation_enthalpy_kj_per_mol": 362.7}
{"bond": "C-O", "radicals_formed": "[CH3] + [O]CC1C=CNC=C1", "bond_dissociation_enthalpy_kj_per_mol": 348.1}
{"bond": "N-H", "radicals_formed": "COCC1C=C[N]C=C1 + [H]", "bond_dissociation_enthalpy_kj_per_mol": 340.3}
{"bond": "C-H", "radicals_formed": "COC[C]1C=CNC=C1 + [H]", "bond_dissociation_enthalpy_kj_per_mol": 299.6}
{"bond": "C-C", "radicals_formed": "[CH2]OC + [CH]1C=CNC=C1", "bond_dissociation_enthalpy_kj_per_mol": 245.5}

## CSC1C=CNC=C1

{"bond": "C-H", "radicals_formed": "CSC1[C]=CNC=C1 + [H]", "bond_dissociation_enthalpy_kj_per_mol": 478.6}
{"bond": "C-H", "radicals_formed": "CSC1C=[C]NC=C1 + [H]", "bond_dissociation_enthalpy_kj_per_mol": 469.1}
{"bond": "C-H", "radicals_formed": "[CH2]SC1C=CNC=C1 + [H]", "bond_dissociation_enthalpy_kj_per_mol": 394.7}
{"bond": "N-H", "radicals_formed": "CSC1C=C[N]C=C1 + [H]", "bond_dissociation_enthalpy_kj_per_mol": 345.6}
{"bond": "C-S", "radicals_formed": "[CH3] + [S]C1C=CNC=C1", "bond_dissociation_enthalpy_kj_per_mol": 314.3}
{"bond": "C-H", "radicals_formed": "CS[C]1C=CNC=C1 + [H]", "bond_dissociation_enthalpy_kj_per_mol": 309.1}
{"bond": "C-S", "radicals_formed": "C[S] + [CH]1C=CNC=C1", "bond_dissociation_enthalpy_kj_per_mol": 204.4}

## ClC1C=CNC=C1

{"bond": "C-H", "radicals_formed": "ClC1[C]=CNC=C1 + [H]", "bond_dissociation_enthalpy_kj_per_mol": 481.3}
{"bond": "C-H", "radicals_formed": "ClC1C=[C]NC=C1 + [H]", "bond_dissociation_enthalpy_kj_per_mol": 473.7}
{"bond": "N-H", "radicals_formed": "ClC1C=C[N]C=C1 + [H]", "bond_dissociation_enthalpy_kj_per_mol": 362.0}
{"bond": "C-H", "radicals_formed": "Cl[C]1C=CNC=C1 + [H]", "bond_dissociation_enthalpy_kj_per_mol": 323.3}
{"bond": "C-Cl", "radicals_formed": "[Cl] + [CH]1C=CNC=C1", "bond_dissociation_enthalpy_kj_per_mol": 257.0}

## FC(F)C1C=CNC=C1

{"bond": "C-F", "radicals_formed": "[F] + F[CH]C1C=CNC=C1", "bond_dissociation_enthalpy_kj_per_mol": 512.0}
{"bond": "C-H", "radicals_formed": "FC(F)C1[C]=CNC=C1 + [H]", "bond_dissociation_enthalpy_kj_per_mol": 478.0}
{"bond": "C-H", "radicals_formed": "FC(F)C1C=[C]NC=C1 + [H]", "bond_dissociation_enthalpy_kj_per_mol": 472.6}
{"bond": "C-H", "radicals_formed": "F[C](F)C1C=CNC=C1 + [H]", "bond_dissociation_enthalpy_kj_per_mol": 428.2}
{"bond": "N-H", "radicals_formed": "FC(F)C1C=C[N]C=C1 + [H]", "bond_dissociation_enthalpy_kj_per_mol": 348.8}
{"bond": "C-H", "radicals_formed": "FC(F)[C]1C=CNC=C1 + [H]", "bond_dissociation_enthalpy_kj_per_mol": 303.2}
{"bond": "C-C", "radicals_formed": "F[CH]F + [CH]1C=CNC=C1", "bond_dissociation_enthalpy_kj_per_mol": 286.7}